Calculated positions (Å), relaxed molecules. Atoms in the order of the SMILES, hydrogens last

N1: at (-3.330, 1.371, -1.752)
C2: at (-2.544, 0.516, -0.973)
C3: at (-1.799, -0.504, -1.568)
C4: at (-0.966, -1.305, -0.801)
C5: at (-0.850, -1.116, 0.575)
C6: at (0.102, -1.964, 1.381)
C7: at (1.534, -1.558, 1.124)
O8: at (2.387, -2.293, 0.686)
C9: at (1.914, -0.122, 1.514)
O10: at (1.325, 0.420, 2.424)
C11: at (3.049, 0.519, 0.761)
C12: at (2.610, 1.004, -0.600)
C13: at (1.241, 1.433, -0.887)
O14: at (1.720, 0.150, -1.316)
C15: at (-1.596, -0.097, 1.164)
C16: at (-2.436, 0.708, 0.405)
H17: at (-4.093, 1.797, -1.252)
H18: at (-3.647, 0.963, -2.615)
H19: at (-1.864, -0.660, -2.637)
H20: at (-0.382, -2.077, -1.285)
H21: at (-0.099, -1.831, 2.445)
H22: at (0.017, -3.019, 1.130)
H23: at (3.840, -0.219, 0.630)
H24: at (3.420, 1.357, 1.349)
H25: at (3.405, 1.418, -1.209)
H26: at (1.065, 2.140, -1.687)
H27: at (0.487, 1.397, -0.110)
H28: at (-1.508, 0.079, 2.228)
H29: at (-3.005, 1.495, 0.883)

Bonds of each atom but hydrogen, with their lengths:
N1: C2 1.398, H17 1.007, H18 1.006
C2: N1 1.398, C3 1.396, C16 1.395
C3: C2 1.396, C4 1.387, H19 1.082
C4: C3 1.387, C5 1.394, H20 1.082
C5: C4 1.394, C6 1.508, C15 1.393
C6: C5 1.508, C7 1.510, H21 1.091, H22 1.088
C7: C6 1.510, O8 1.208, C9 1.536
O8: C7 1.208
C9: C7 1.536, O10 1.212, C11 1.505
O10: C9 1.212
C11: C9 1.505, C12 1.510, H23 1.090, H24 1.089
C12: C11 1.510, C13 1.463, O14 1.426, H25 1.084
C13: C12 1.463, O14 1.435, H26 1.082, H27 1.083
O14: C12 1.426, C13 1.435
C15: C5 1.393, C16 1.389, H28 1.082
C16: C2 1.395, C15 1.389, H29 1.082

Double bonds: C7=O8, C9=O10
Aromatic bonds: C2:C3, C2:C16, C3:C4, C4:C5, C5:C15, C15:C16

SMILES: Nc1ccc(CC(=O)C(=O)C[C@@H]2CO2)cc1


N1: at (-1.206, -1.291, 0.581)
C2: at (-0.440, -0.447, 0.005)
C3: at (-0.158, -0.598, -1.469)
C4: at (-1.088, -1.550, -2.223)
C5: at (-0.717, -3.018, -2.095)
O6: at (-0.274, -3.654, -3.015)
O7: at (-0.911, -3.569, -0.894)
C8: at (0.195, 0.697, 0.710)
C9: at (1.439, 1.187, 0.305)
C10: at (2.039, 2.236, 0.989)
C11: at (1.397, 2.821, 2.073)
C12: at (0.149, 2.354, 2.472)
C13: at (-0.446, 1.297, 1.796)
H14: at (-1.300, -1.102, 1.576)
H15: at (-0.223, 0.395, -1.919)
H16: at (0.881, -0.911, -1.596)
H17: at (-2.112, -1.406, -1.877)
H18: at (-1.045, -1.321, -3.284)
H19: at (-1.205, -2.868, -0.272)
H20: at (1.949, 0.740, -0.536)
H21: at (3.009, 2.595, 0.674)
H22: at (1.861, 3.643, 2.600)
H23: at (-0.364, 2.817, 3.303)
H24: at (-1.428, 0.955, 2.098)

Bonds of each atom but hydrogen, with their lengths:
N1: C2 1.277, H14 1.017
C2: N1 1.277, C3 1.508, C8 1.486
C3: C2 1.508, C4 1.530, H15 1.092, H16 1.093
C4: C3 1.530, C5 1.520, H17 1.090, H18 1.086
C5: C4 1.520, O6 1.203, O7 1.336
O6: C5 1.203
O7: C5 1.336, H19 0.982
C8: C2 1.486, C9 1.397, C13 1.397
C9: C8 1.397, C10 1.389, H20 1.080
C10: C9 1.389, C11 1.389, H21 1.081
C11: C10 1.389, C12 1.391, H22 1.081
C12: C11 1.391, C13 1.389, H23 1.081
C13: C8 1.397, C12 1.389, H24 1.083

Double bonds: N1=C2, C5=O6
Aromatic bonds: C8:C9, C8:C13, C9:C10, C10:C11, C11:C12, C12:C13

SMILES: N=C(CCC(=O)O)c1ccccc1


O1: at (-0.396, -1.525, 2.645)
C2: at (-0.097, -1.087, 1.564)
N3: at (0.695, -1.562, 0.559)
C4: at (0.535, -0.402, -0.324)
C5: at (-0.040, -0.672, -1.658)
C6: at (0.380, -0.374, -2.915)
C7: at (-0.624, -0.874, -3.805)
C8: at (-1.570, -1.438, -3.017)
O9: at (-1.235, -1.323, -1.704)
C10: at (-0.406, 0.198, 0.771)
C11: at (0.013, 1.497, 1.390)
C12: at (1.206, 1.544, 2.306)
C13: at (-0.180, 1.717, 2.863)
H14: at (1.182, -2.436, 0.445)
H15: at (1.455, 0.172, -0.443)
H16: at (1.292, 0.137, -3.170)
H17: at (-0.635, -0.824, -4.879)
H18: at (-2.497, -1.941, -3.222)
H19: at (-1.446, 0.216, 0.445)
H20: at (-0.132, 2.361, 0.755)
H21: at (1.711, 0.613, 2.524)
H22: at (1.848, 2.409, 2.251)
H23: at (-0.583, 0.893, 3.431)
H24: at (-0.477, 2.703, 3.188)

Bonds of each atom but hydrogen, with their lengths:
O1: C2 1.204
C2: O1 1.204, N3 1.365, C10 1.541
N3: C2 1.365, C4 1.467, H14 1.007
C4: N3 1.467, C5 1.478, C10 1.563, H15 1.091
C5: C4 1.478, C6 1.358, O9 1.362
C6: C5 1.358, C7 1.432, H16 1.076
C7: C6 1.432, C8 1.354, H17 1.075
C8: C7 1.354, O9 1.360, H18 1.074
O9: C5 1.362, C8 1.360
C10: C2 1.541, C4 1.563, C11 1.499, H19 1.090
C11: C10 1.499, C12 1.505, C13 1.502, H20 1.082
C12: C11 1.505, C13 1.504, H21 1.081, H22 1.079
C13: C11 1.502, C12 1.504, H23 1.079, H24 1.080

Double bond: O1=C2
Aromatic bonds: C5:C6, C5:O9, C6:C7, C7:C8, C8:O9

SMILES: O=C1N[C@@H](c2ccco2)[C@@H]1C1CC1


C1: at (-1.463, 2.664, -1.169)
C2: at (-1.169, 1.477, -1.695)
C3: at (-1.278, 0.177, -0.965)
C4: at (0.081, -0.486, -0.789)
C5: at (0.120, -1.717, 0.096)
C6: at (0.919, -1.138, 0.999)
C7: at (1.501, -1.612, 2.276)
F8: at (1.173, -2.882, 2.530)
F9: at (1.079, -0.873, 3.312)
F10: at (2.839, -1.536, 2.268)
C11: at (1.022, 0.181, 0.271)
H12: at (-1.830, 2.750, -0.154)
H13: at (-1.354, 3.578, -1.736)
H14: at (-0.802, 1.428, -2.716)
H15: at (-1.727, 0.339, 0.018)
H16: at (-1.935, -0.504, -1.513)
H17: at (0.566, -0.629, -1.757)
H18: at (-0.336, -2.693, 0.026)
H19: at (0.579, 1.036, 0.780)
H20: at (2.017, 0.443, -0.086)

Bonds of each atom but hydrogen, with their lengths:
C1: C2 1.331, H12 1.083, H13 1.081
C2: C1 1.331, C3 1.495, H14 1.086
C3: C2 1.495, C4 1.522, H15 1.093, H16 1.093
C4: C3 1.522, C5 1.517, C11 1.567, H17 1.092
C5: C4 1.517, C6 1.338, H18 1.080
C6: C5 1.338, C7 1.481, C11 1.510
C7: C6 1.481, F8 1.336, F9 1.341, F10 1.340
F8: C7 1.336
F9: C7 1.341
F10: C7 1.340
C11: C4 1.567, C6 1.510, H19 1.089, H20 1.089

Double bonds: C1=C2, C5=C6

SMILES: C=CC[C@@H]1C=C(C(F)(F)F)C1


C1: at (-0.810, -1.643, 2.866)
C2: at (-1.083, -0.563, 2.117)
C3: at (-0.367, -0.342, 0.879)
C4: at (-0.520, 0.677, -0.002)
C5: at (-1.504, 1.782, 0.163)
O6: at (-2.252, 1.906, 1.110)
C7: at (0.317, 0.746, -1.233)
O8: at (0.182, 1.662, -2.022)
C9: at (1.360, -0.339, -1.501)
N10: at (2.110, -0.169, -2.724)
H11: at (-0.057, -2.359, 2.562)
H12: at (-1.329, -1.830, 3.795)
H13: at (-1.831, 0.154, 2.413)
H14: at (0.378, -1.097, 0.652)
H15: at (-1.509, 2.507, -0.660)
H16: at (0.858, -1.308, -1.520)
H17: at (2.050, -0.368, -0.655)
H18: at (1.476, -0.171, -3.512)
H19: at (2.533, 0.751, -2.731)

Bonds of each atom but hydrogen, with their lengths:
C1: C2 1.342, H11 1.083, H12 1.080
C2: C1 1.342, C3 1.447, H13 1.078
C3: C2 1.447, C4 1.356, H14 1.085
C4: C3 1.356, C5 1.489, C7 1.490
C5: C4 1.489, O6 1.213, H15 1.097
O6: C5 1.213
C7: C4 1.490, O8 1.216, C9 1.529
O8: C7 1.216
C9: C7 1.529, N10 1.445, H16 1.091, H17 1.092
N10: C9 1.445, H18 1.011, H19 1.013

Double bonds: C1=C2, C3=C4, C5=O6, C7=O8

SMILES: C=C/C=C(\C=O)C(=O)CN


C1: at (1.958, 0.719, -3.612)
C2: at (1.921, 0.664, -2.109)
O3: at (2.893, 0.946, -1.423)
C4: at (0.674, 0.258, -1.475)
C5: at (-0.565, -0.112, -1.970)
C6: at (-1.388, -0.402, -0.865)
C7: at (-0.631, -0.202, 0.284)
C8: at (-0.989, -0.358, 1.677)
C9: at (-0.216, -0.150, 2.794)
C10: at (-0.912, -0.409, 4.003)
C11: at (-2.199, -0.810, 3.788)
S12: at (-2.571, -0.874, 2.119)
N13: at (0.609, 0.196, -0.110)
H14: at (1.209, 1.418, -3.982)
H15: at (1.731, -0.261, -4.030)
H16: at (2.946, 1.036, -3.930)
H17: at (-0.837, -0.165, -3.010)
H18: at (-2.416, -0.722, -0.885)
H19: at (0.812, 0.179, 2.758)
H20: at (-0.479, -0.302, 4.986)
H21: at (-2.948, -1.067, 4.516)
H22: at (1.397, 0.420, 0.473)

Bonds of each atom but hydrogen, with their lengths:
C1: C2 1.504, H14 1.089, H15 1.089, H16 1.085
C2: C1 1.504, O3 1.223, C4 1.457
O3: C2 1.223
C4: C2 1.457, C5 1.385, N13 1.368
C5: C4 1.385, C6 1.408, H17 1.076
C6: C5 1.408, C7 1.390, H18 1.077
C7: C6 1.390, C8 1.447, N13 1.361
C8: C7 1.447, C9 1.374, S12 1.722
C9: C8 1.374, C10 1.419, H19 1.080
C10: C9 1.419, C11 1.365, H20 1.079
C11: C10 1.365, S12 1.711, H21 1.076
S12: C8 1.722, C11 1.711
N13: C4 1.368, C7 1.361, H22 1.005

Double bond: C2=O3
Aromatic bonds: C4:C5, C4:N13, C5:C6, C6:C7, C7:N13, C8:C9, C8:S12, C9:C10, C10:C11, C11:S12

SMILES: CC(=O)c1ccc(-c2cccs2)[nH]1